**Conformers (calculated, gas phase, atoms numbered as in the SMILES, hydrogens last, ±0.4 kJ/mol)**

NC[C@H](O[C@H]1[C@H]2CCCS[C@@H]2OC[C@H]1[N+](=O)[O-])c1csnn1:

{"conformer": "1", "shape": "H23-N1-C2-C3 -64°; N1-C2-C3-O4 57°; C2-C3-O4-C5 157°; C3-O4-C5-C6 133°; C13-C14-N15-O16 9°; O4 on C5 axial; C7 on C6 equatorial; S10 on C11 equatorial; N15 on C14 equatorial; C5 on C6 equatorial; O12 on C11 equatorial", "energy_above_the_lowest_kj_per_mol": 0.0}
{"conformer": "2", "shape": "H23-N1-C2-C3 -84°; N1-C2-C3-O4 177°; C2-C3-O4-C5 168°; C3-O4-C5-C6 136°; C13-C14-N15-O16 -172°; O4 on C5 axial; C7 on C6 equatorial; S10 on C11 equatorial; N15 on C14 equatorial; C5 on C6 equatorial; O12 on C11 equatorial", "energy_above_the_lowest_kj_per_mol": 5.1}
{"conformer": "3", "shape": "H23-N1-C2-C3 83°; N1-C2-C3-O4 -172°; C2-C3-O4-C5 -176°; C3-O4-C5-C6 148°; C13-C14-N15-O16 9°; O4 on C5 axial; C7 on C6 equatorial; S10 on C11 equatorial; N15 on C14 equatorial; C5 on C6 equatorial; O12 on C11 equatorial", "energy_above_the_lowest_kj_per_mol": 7.6}
{"conformer": "4", "shape": "H23-N1-C2-C3 174°; N1-C2-C3-O4 -63°; C2-C3-O4-C5 166°; C3-O4-C5-C6 141°; C13-C14-N15-O16 1°; O4 on C5 axial; C7 on C6 equatorial; S10 on C11 equatorial; N15 on C14 equatorial; C5 on C6 equatorial; O12 on C11 equatorial", "energy_above_the_lowest_kj_per_mol": 10.9}
{"conformer": "5", "shape": "H23-N1-C2-C3 -55°; N1-C2-C3-O4 -71°; C2-C3-O4-C5 97°; C3-O4-C5-C6 88°; C13-C14-N15-O16 -178°; O4 on C5 axial; C7 on C6 equatorial; S10 on C11 equatorial; N15 on C14 equatorial; C5 on C6 equatorial; O12 on C11 equatorial; hydrogen bond N1-H···O16 2.12 Å", "energy_above_the_lowest_kj_per_mol": 19.0}

NC[C@H](O[C@H]1[C@@H]2CCCS[C@@H]2OC[C@@H]1[N+](=O)[O-])c1csnn1:

{"conformer": "1", "shape": "H23-N1-C2-C3 180°; N1-C2-C3-O4 59°; C2-C3-O4-C5 172°; C3-O4-C5-C6 101°; C13-C14-N15-O16 -171°; O4 on C5 axial; C7 on C6 axial; S10 on C11 equatorial; N15 on C14 axial; C5 on C6 equatorial; O12 on C11 axial", "energy_above_the_lowest_kj_per_mol": 0.0}
{"conformer": "2", "shape": "H23-N1-C2-C3 163°; N1-C2-C3-O4 -180°; C2-C3-O4-C5 143°; C3-O4-C5-C6 67°; C13-C14-N15-O16 -169°; O4 on C5 axial; C7 on C6 axial; S10 on C11 equatorial; N15 on C14 axial; C5 on C6 equatorial; O12 on C11 axial", "energy_above_the_lowest_kj_per_mol": 8.5}
{"conformer": "3", "shape": "H23-N1-C2-C3 -155°; N1-C2-C3-O4 -174°; C2-C3-O4-C5 175°; C3-O4-C5-C6 108°; C13-C14-N15-O16 -170°; O4 on C5 axial; C7 on C6 axial; S10 on C11 equatorial; N15 on C14 axial; C5 on C6 equatorial; O12 on C11 axial", "energy_above_the_lowest_kj_per_mol": 10.8}
{"conformer": "4", "shape": "H23-N1-C2-C3 167°; N1-C2-C3-O4 -85°; C2-C3-O4-C5 57°; C3-O4-C5-C6 68°; C13-C14-N15-O16 9°; O4 on C5 axial; C7 on C6 axial; S10 on C11 equatorial; N15 on C14 axial; C5 on C6 equatorial; O12 on C11 axial", "energy_above_the_lowest_kj_per_mol": 11.7}
{"conformer": "5", "shape": "H23-N1-C2-C3 -65°; N1-C2-C3-O4 -55°; C2-C3-O4-C5 -105°; C3-O4-C5-C6 78°; C13-C14-N15-O16 11°; O4 on C5 axial; C7 on C6 axial; S10 on C11 equatorial; N15 on C14 axial; C5 on C6 equatorial; O12 on C11 axial", "energy_above_the_lowest_kj_per_mol": 19.4}

NC[C@H](O[C@@H]1[C@H]2CCCS[C@H]2OC[C@H]1[N+](=O)[O-])c1csnn1:

{"conformer": "1", "shape": "H23-N1-C2-C3 66°; N1-C2-C3-O4 -63°; C2-C3-O4-C5 169°; C3-O4-C5-C6 -134°; C13-C14-N15-O16 -8°; O4 on C5 axial; C7 on C6 axial; S10 on C11 equatorial; N15 on C14 axial; C5 on C6 equatorial; O12 on C11 axial", "energy_above_the_lowest_kj_per_mol": 0.0}
{"conformer": "2", "shape": "H23-N1-C2-C3 -83°; N1-C2-C3-O4 -177°; C2-C3-O4-C5 84°; C3-O4-C5-C6 -148°; C13-C14-N15-O16 174°; O4 on C5 axial; C7 on C6 axial; S10 on C11 equatorial; N15 on C14 axial; C5 on C6 equatorial; O12 on C11 axial", "energy_above_the_lowest_kj_per_mol": 12.1}
{"conformer": "3", "shape": "H23-N1-C2-C3 176°; N1-C2-C3-O4 61°; C2-C3-O4-C5 -169°; C3-O4-C5-C6 -93°; C13-C14-N15-O16 -126°", "energy_above_the_lowest_kj_per_mol": 13.7}
{"conformer": "4", "shape": "H23-N1-C2-C3 165°; N1-C2-C3-O4 -179°; C2-C3-O4-C5 163°; C3-O4-C5-C6 -154°; C13-C14-N15-O16 109°", "energy_above_the_lowest_kj_per_mol": 23.1}
{"conformer": "5", "shape": "H23-N1-C2-C3 62°; N1-C2-C3-O4 53°; C2-C3-O4-C5 88°; C3-O4-C5-C6 -144°; C13-C14-N15-O16 -121°; hydrogen bond N1-H···N22 2.29 Å", "energy_above_the_lowest_kj_per_mol": 24.0}